Effects of one substituent, calculated (gas phase, 298.15 K, from a machine-learned potential, ±0.02 eV)

**Bond dissociation enthalpy**

substituent: molecule | product | bond dissociation enthalpy (eV)
silyl: CC(=O)OC(=O)CC(=O)[SiH3] | CC(=O)OC(=O)[CH]C(=O)[SiH3] + [H] | 3.935
H: CC(=O)OC(=O)CC=O | CC(=O)OC(=O)[CH]C=O + [H] | 4.004
ethyl: CCC(=O)CC(=O)OC(C)=O | CCC(=O)[CH]C(=O)OC(C)=O + [H] | 4.016
acetyl: CC(=O)OC(=O)CC(=O)C(C)=O | CC(=O)OC(=O)[CH]C(=O)C(C)=O + [H] | 4.016
difluoromethyl: CC(=O)OC(=O)CC(=O)C(F)F | CC(=O)OC(=O)[CH]C(=O)C(F)F + [H] | 4.026
hydroxy: CC(=O)OC(=O)CC(=O)O | CC(=O)OC(=O)[CH]C(=O)O + [H] | 4.099

**Proton affinity**

substituent: molecule | product | proton affinity (eV)
bromo: C=CC(O)Br | C=CC([OH2+])Br | 7.676
chloro: C=CC(O)Cl | C=CC([OH2+])Cl | 7.679
fluoromethyl: C=CC(O)CF | C=CC([OH2+])CF | 8.106
silyl: C=CC(O)[SiH3] | C=CC([OH2+])[SiH3] | 8.154
propargyl: C#CCC(O)C=C | C#CCC([OH2+])C=C | 8.370
cyclobutyl: C=CC(O)C1CCC1 | C=CC([OH2+])C1CCC1 | 8.444
allyl: C=CCC(O)C=C | C=CCC([OH2+])C=C | 8.488
cyclopropyl: C=CC(O)C1CC1 | C=CC([OH2+])C1CC1 | 8.492

cyano: N#CC(N)Cc1ccc(F)cc1 | N#CC([NH3+])Cc1ccc(F)cc1 | 8.901
hydroxy: NC(O)Cc1ccc(F)cc1 | [NH3+]C(O)Cc1ccc(F)cc1 | 9.416
mercapto: NC(S)Cc1ccc(F)cc1 | [NH3+]C(S)Cc1ccc(F)cc1 | 9.419
H: NCCc1ccc(F)cc1 | [NH3+]CCc1ccc(F)cc1 | 9.565
2-thienyl: NC(Cc1ccc(F)cc1)c1cccs1 | [NH3+]C(Cc1ccc(F)cc1)c1cccs1 | 9.642
hydroxymethyl: NC(CO)Cc1ccc(F)cc1 | [NH3+]C(CO)Cc1ccc(F)cc1 | 9.757
trimethylsilyl: C[Si](C)(C)C(N)Cc1ccc(F)cc1 | C[Si](C)(C)C([NH3+])Cc1ccc(F)cc1 | 9.862
4-aminophenyl: Nc1ccc(C(N)Cc2ccc(F)cc2)cc1 | Nc1ccc(C([NH3+])Cc2ccc(F)cc2)cc1 | 9.904